# Computed conformers (gas phase, atoms numbered as in the SMILES, hydrogens last, ±0.1 kcal/mol)

## CSCC(=O)OC(C)C

conformer: shape | ΔE (kcal/mol)
1: C1-S2-C3-C4 70°; S2-C3-C4-O5 -88°; C3-C4-O6-C7 -174°; C4-O6-C7-C8 79° | 0.00
2: C1-S2-C3-C4 70°; S2-C3-C4-O5 -88°; C3-C4-O6-C7 -175°; C4-O6-C7-C8 155° | 0.19
3: C1-S2-C3-C4 -68°; S2-C3-C4-O5 8°; C3-C4-O6-C7 -180°; C4-O6-C7-C8 -81° | 1.34
4: C1-S2-C3-C4 68°; S2-C3-C4-O5 -8°; C3-C4-O6-C7 178°; C4-O6-C7-C8 158° | 1.35

## CSCC(=O)O[C@H](C)CC(F)F

1: C1-S2-C3-C4 65°; S2-C3-C4-O5 -98°; C3-C4-O6-C7 -171°; C4-O6-C7-C8 -90°; O6-C7-C9-C10 -61° | 0.00
2: C1-S2-C3-C4 70°; S2-C3-C4-O5 -93°; C3-C4-O6-C7 -171°; C4-O6-C7-C8 -159°; O6-C7-C9-C10 55° | 0.91
3: C1-S2-C3-C4 71°; S2-C3-C4-O5 -88°; C3-C4-O6-C7 -173°; C4-O6-C7-C8 -158°; O6-C7-C9-C10 176° | 1.96
4: C1-S2-C3-C4 -66°; S2-C3-C4-O5 -2°; C3-C4-O6-C7 -177°; C4-O6-C7-C8 -147°; O6-C7-C9-C10 -63° | 2.05
5: C1-S2-C3-C4 71°; S2-C3-C4-O5 -86°; C3-C4-O6-C7 -175°; C4-O6-C7-C8 -157°; O6-C7-C9-C10 -177° | 2.10

## CSCC(=O)O[C@H](C)CC1CCC1

1: C1-S2-C3-C4 -71°; S2-C3-C4-O5 88°; C3-C4-O6-C7 174°; C4-O6-C7-C8 -80°; O6-C7-C9-C10 -62° | 0.00
2: C1-S2-C3-C4 70°; S2-C3-C4-O5 -88°; C3-C4-O6-C7 -175°; C4-O6-C7-C8 -86°; O6-C7-C9-C10 -61° | 1.18
3: C1-S2-C3-C4 70°; S2-C3-C4-O5 -87°; C3-C4-O6-C7 -175°; C4-O6-C7-C8 -84°; O6-C7-C9-C10 -172° | 1.19
4: C1-S2-C3-C4 -71°; S2-C3-C4-O5 88°; C3-C4-O6-C7 175°; C4-O6-C7-C8 -151°; O6-C7-C9-C10 63° | 1.42
5: C1-S2-C3-C4 -64°; S2-C3-C4-O5 -8°; C3-C4-O6-C7 -179°; C4-O6-C7-C8 -92°; O6-C7-C9-C10 -67° | 1.59

## CSCC(=O)O[C@H](C)CCC(=O)O

1: C1-S2-C3-C4 -70°; S2-C3-C4-O5 86°; C3-C4-O6-C7 173°; C4-O6-C7-C8 -81°; O6-C7-C9-C10 -63° | 0.00
2: C1-S2-C3-C4 83°; S2-C3-C4-O5 101°; C3-C4-O6-C7 173°; C4-O6-C7-C8 -139°; O6-C7-C9-C10 -65° | 0.38
3: C1-S2-C3-C4 53°; S2-C3-C4-O5 -137°; C3-C4-O6-C7 176°; C4-O6-C7-C8 -87°; O6-C7-C9-C10 48° | 0.74
4: C1-S2-C3-C4 69°; S2-C3-C4-O5 -91°; C3-C4-O6-C7 -172°; C4-O6-C7-C8 -158°; O6-C7-C9-C10 -173° | 0.98
5: C1-S2-C3-C4 -62°; S2-C3-C4-O5 -17°; C3-C4-O6-C7 180°; C4-O6-C7-C8 -88°; O6-C7-C9-C10 -56° | 1.65

## CSCC(=O)O[C@H](C)CP(C)C

1: C1-S2-C3-C4 71°; S2-C3-C4-O5 -87°; C3-C4-O6-C7 -172°; C4-O6-C7-C8 -159°; O6-C7-C9-P10 -167° | 0.00
2: C1-S2-C3-C4 67°; S2-C3-C4-O5 -89°; C3-C4-O6-C7 -177°; C4-O6-C7-C8 -82°; O6-C7-C9-P10 -65° | 0.10
3: C1-S2-C3-C4 71°; S2-C3-C4-O5 -88°; C3-C4-O6-C7 -173°; C4-O6-C7-C8 -160°; O6-C7-C9-P10 -179° | 0.79
4: C1-S2-C3-C4 -71°; S2-C3-C4-O5 88°; C3-C4-O6-C7 176°; C4-O6-C7-C8 -85°; O6-C7-C9-P10 -63° | 0.88
5: C1-S2-C3-C4 -82°; S2-C3-C4-O5 -99°; C3-C4-O6-C7 179°; C4-O6-C7-C8 -84°; O6-C7-C9-P10 -62° | 1.07

## CSCC(=O)O[C@H](C)CSC

1: C1-S2-C3-C4 64°; S2-C3-C4-O5 -98°; C3-C4-O6-C7 -174°; C4-O6-C7-C8 -137°; O6-C7-C9-S10 -62° | 0.00
2: C1-S2-C3-C4 -65°; S2-C3-C4-O5 -10°; C3-C4-O6-C7 -172°; C4-O6-C7-C8 -138°; O6-C7-C9-S10 -57° | 0.92
3: C1-S2-C3-C4 71°; S2-C3-C4-O5 -87°; C3-C4-O6-C7 -174°; C4-O6-C7-C8 -87°; O6-C7-C9-S10 -171° | 1.11
4: C1-S2-C3-C4 -71°; S2-C3-C4-O5 88°; C3-C4-O6-C7 174°; C4-O6-C7-C8 -80°; O6-C7-C9-S10 -65° | 1.25
5: C1-S2-C3-C4 65°; S2-C3-C4-O5 6°; C3-C4-O6-C7 -170°; C4-O6-C7-C8 -137°; O6-C7-C9-S10 -57° | 1.27